## Enthalpies of isomers of C12H11N3O4S (computed, isolated molecules, 298.15 K, ±0.04 eV)

isomer,ΔH relative to the lowest isomer listed (eV)
CC(=O)Nc1cc(/N=N/c2ccoc2C)sc1C(=O)O,0.000
O=Cc1ncc(NS(=O)(=O)c2ccncc2)cc1CO,0.409
CC(=O)Oc1cnncc1S(=O)(=O)Nc1ccccc1,0.638
Cc1nccc(NS(=O)(=O)c2ccccc2)c1[N+](=O)[O-],2.344
CCOc1[nH]ccc1Sc1ccc(C=O)c([N+](=O)[O-])n1,3.204